## Bonds broken and formed (computed, gas phase, 298.15 K, bond dissociation enthalpies in kJ/mol, ±3 kJ/mol)

COC1CC(c2ccccc2)OC1=O + OO -> COC1CC(O)OC1=O + Oc1ccccc1
Broken: C-C in COC1CC(c2ccccc2)OC1=O 427.1, O-O in OO 209.5
Formed: C-O in COC1CC(O)OC1=O 425.1, C-O in Oc1ccccc1 465.9
ΔH = 636.6 - 891.0 = -254.4 kJ/mol